Molecules relaxed and distorted: calculated positions (Å); atoms in the order of the SMILES, hydrogens last

## CO/C(Cc1ccc([N+](=O)[O-])cc1)=N/CO

4.874 eV higher:
C1: at (-2.066, -1.506, -2.459)
O2: at (-1.578, -0.474, -1.739)
C3: at (-0.105, -0.131, -1.913)
C4: at (0.250, 0.965, -1.140)
C5: at (0.083, 1.025, 0.353)
C6: at (-1.261, 1.218, 0.789)
C7: at (-1.373, 1.050, 2.262)
C8: at (-0.328, 0.746, 3.034)
N9: at (-0.494, 0.577, 4.447)
O10: at (0.504, 0.264, 5.172)
O11: at (-1.627, 0.894, 5.057)
C12: at (0.862, 0.567, 2.451)
C13: at (1.150, 0.559, 1.147)
N14: at (0.564, -1.072, -2.545)
C15: at (2.032, -0.794, -2.688)
O16: at (2.715, -0.896, -1.253)
H17: at (-3.056, -1.637, -2.279)
H18: at (-1.668, -2.454, -1.924)
H19: at (-1.794, -1.609, -3.372)
H20: at (1.218, 1.275, -1.509)
H21: at (-0.352, 1.832, -1.502)
H22: at (-2.066, 1.220, 0.220)
H23: at (-2.360, 1.104, 2.784)
H24: at (1.676, 0.138, 3.077)
H25: at (2.149, 0.299, 0.786)
H26: at (2.315, -1.424, -3.324)
H27: at (2.124, 0.195, -2.931)
H28: at (2.421, -1.917, -0.969)

Relaxed:
C1: at (-1.997, -1.574, -2.432)
O2: at (-1.488, -0.395, -1.808)
C3: at (-0.161, -0.211, -1.896)
C4: at (0.234, 1.048, -1.164)
C5: at (0.030, 0.919, 0.326)
C6: at (-1.230, 1.129, 0.888)
C7: at (-1.426, 1.009, 2.255)
C8: at (-0.342, 0.673, 3.051)
N9: at (-0.539, 0.549, 4.500)
O10: at (0.430, 0.247, 5.181)
O11: at (-1.661, 0.759, 4.939)
C12: at (0.920, 0.454, 2.526)
C13: at (1.100, 0.579, 1.154)
N14: at (0.567, -1.039, -2.528)
C15: at (1.992, -0.794, -2.586)
O16: at (2.628, -0.954, -1.333)
H17: at (-3.066, -1.555, -2.248)
H18: at (-1.544, -2.460, -1.994)
H19: at (-1.787, -1.561, -3.498)
H20: at (1.275, 1.282, -1.371)
H21: at (-0.389, 1.856, -1.547)
H22: at (-2.062, 1.387, 0.248)
H23: at (-2.392, 1.172, 2.707)
H24: at (1.735, 0.195, 3.183)
H25: at (2.072, 0.402, 0.717)
H26: at (2.412, -1.484, -3.317)
H27: at (2.223, 0.224, -2.904)
H28: at (2.469, -1.857, -1.045)

## CC(=O)Oc1cc(-c2ccco2)[nH]n1

Relaxed:
C1: at (-1.112, 4.535, 1.160)
C2: at (-0.462, 3.233, 0.805)
O3: at (0.714, 3.046, 0.670)
O4: at (-1.418, 2.278, 0.658)
C5: at (-1.084, 0.993, 0.331)
C6: at (0.158, 0.384, 0.073)
C7: at (-0.185, -0.929, -0.201)
C8: at (0.623, -2.073, -0.543)
C9: at (1.959, -2.259, -0.714)
C10: at (2.126, -3.639, -1.050)
C11: at (0.886, -4.183, -1.056)
O12: at (-0.049, -3.241, -0.748)
N13: at (-1.528, -1.009, -0.095)
N14: at (-2.108, 0.160, 0.231)
H15: at (-1.669, 4.424, 2.087)
H16: at (-1.818, 4.816, 0.382)
H17: at (-0.349, 5.297, 1.269)
H18: at (1.132, 0.826, 0.087)
H19: at (2.721, -1.508, -0.614)
H20: at (3.047, -4.155, -1.257)
H21: at (0.511, -5.170, -1.245)
H22: at (-2.096, -1.825, -0.230)

2.124 eV higher:
C1: at (-1.120, 4.492, 1.133)
C2: at (-0.442, 3.269, 0.801)
O3: at (0.657, 2.974, 0.694)
O4: at (-1.379, 2.325, 0.641)
C5: at (-1.011, 0.940, 0.303)
C6: at (0.167, 0.406, 0.098)
C7: at (-0.147, -0.927, -0.199)
C8: at (0.560, -2.070, -0.461)
C9: at (1.933, -2.237, -0.729)
C10: at (2.135, -3.662, -0.999)
C11: at (0.901, -4.170, -1.022)
O12: at (-0.099, -3.207, -0.695)
N13: at (-1.670, -1.007, -0.111)
N14: at (-2.186, 0.130, 0.273)
H15: at (-1.681, 4.487, 2.051)
H16: at (-1.736, 4.827, 0.362)
H17: at (-0.332, 5.336, 1.254)
H18: at (1.122, 0.838, 0.126)
H19: at (2.696, -1.520, -0.653)
H20: at (3.047, -4.158, -1.290)
H21: at (0.582, -5.213, -1.185)
H22: at (-2.153, -1.864, -0.193)

## CC#CCSSC

0.484 eV higher:
C1: at (-1.256, 1.014, 2.165)
C2: at (-0.387, 0.014, 1.482)
C3: at (0.306, -0.806, 0.845)
C4: at (1.174, -1.769, 0.256)
S5: at (1.984, -1.102, -1.277)
S6: at (0.459, -0.761, -2.523)
C7: at (-0.088, 0.930, -2.110)
H8: at (-1.639, 1.709, 1.400)
H9: at (-2.179, 0.473, 2.631)
H10: at (-0.684, 1.501, 2.899)
H11: at (0.628, -2.688, -0.069)
H12: at (1.984, -2.082, 0.903)
H13: at (0.827, 1.618, -2.272)
H14: at (-0.744, 1.102, -2.969)
H15: at (-0.449, 0.989, -1.123)

Relaxed:
C1: at (-1.247, 0.959, 2.131)
C2: at (-0.389, -0.015, 1.464)
C3: at (0.322, -0.812, 0.903)
C4: at (1.170, -1.772, 0.214)
S5: at (2.000, -1.104, -1.268)
S6: at (0.463, -0.789, -2.551)
C7: at (-0.039, 0.911, -2.183)
H8: at (-1.650, 1.671, 1.411)
H9: at (-2.083, 0.465, 2.622)
H10: at (-0.689, 1.516, 2.881)
H11: at (0.600, -2.649, -0.088)
H12: at (1.988, -2.100, 0.857)
H13: at (0.806, 1.581, -2.302)
H14: at (-0.808, 1.160, -2.913)
H15: at (-0.444, 0.978, -1.178)